# Reaction enthalpies from bond strengths, computed (isolated molecules, 298.15 K, bond dissociation enthalpies in kJ/mol, ±1.8 kJ/mol)

FC1CC1Br + C (methane) -> CC1CC1F + Br (hydrogen bromide)
Broken: C-Br in FC1CC1Br 319, C-H in C (methane) 438
Formed: C-C in CC1CC1F 412, Br-H in Br (hydrogen bromide) 365
ΔH = 757 - 777 = -20 kJ/mol